# Reaction energies (calculated, gas phase, 298.15 K, ±0.6 kcal/mol)

reaction	type	ΔH (kcal/mol)	ΔG (kcal/mol)
NC(=S)CCCl = C=CC(N)=S + hydrogen chloride (Cl)	loss of hydrogen chloride	13.9	3.2
NC(=S)CCCl + chlorine (ClCl) = NC(=S)CC(Cl)Cl + hydrogen chloride (Cl)	chlorination of a saturated carbon	-26.8	-26.2
NC(=S)CCCl + chlorine (ClCl) = NC(=S)C(Cl)CCl + hydrogen chloride (Cl)	chlorination of a saturated carbon	-28.4	-27.5
NC(=S)CCCl + methane (C) = CCC(N)=S + chloromethane (CCl)	exchange of groups with methane	4.7	3.1
CC(=O)CC(O)Cl + hydrogen ([H][H]) = CC(O)CC(O)Cl	hydrogenation of the C=O bond	-14.8	-5.7
CC(=O)CC(O)Cl + water (O) = CC(=O)CC(O)O + hydrogen chloride (Cl)	exchange of chlorine for hydroxyl	-0.3	0.2
CC(=O)CC(O)Cl + hydroxylamine (NO) = CC(CC(O)Cl)=NO + water (O)	oxime formation	-9.8	-7.7
CC(=O)CC(O)Cl = CC(=O)C=CCl + water (O)	loss of water	15.4	3.6
O=C(CCO)NCBr = O=CCC(=O)NCBr + hydrogen ([H][H])	loss of hydrogen from the alcohol	19.4	10.3
O=C(CCO)NCBr + methane (C) = CC(=O)NCBr + ethanol (CCO)	exchange of groups with methane	5.0	1.7
O=C(CCO)NCBr + chlorine (ClCl) = O=C(CC(O)Cl)NCBr + hydrogen chloride (Cl)	chlorination of a saturated carbon	-34.2	-33.0
O=C(CCO)NCBr = C=CC(=O)NCBr + water (O)	loss of water	13.4	2.0
O=C(O)CC1COO1 + methylamine (CN) = CNC(=O)CC1COO1 + water (O)	condensation of the acid with methylamine	-7.6	-6.5
O=C(O)CC1COO1 + methanol (CO) = COC(=O)CC1COO1 + water (O)	esterification with methanol	-5.1	-3.9
O=C(O)CC1COO1 + chlorine (ClCl) = O=C(O)C(Cl)C1COO1 + hydrogen chloride (Cl)	chlorination of a saturated carbon	-24.5	-23.8
O=C(O)CC1COO1 + methane (C) = CCC1COO1 + formic acid (O=CO)	exchange of groups with methane	9.0	7.0
C#CC1CCC(S)C1 + hydrogen ([H][H]) = C=CC1CCC(S)C1	hydrogenation of the C#C bond to C=C	-40.4	-31.8
C#CC1CCC(S)C1 + chlorine (ClCl) = C#CC1CC(S)CC1Cl + hydrogen chloride (Cl)	chlorination of a saturated carbon	-29.6	-28.7
C#CC1CCC(S)C1 + methane (C) = acetylene (C#C) + CC1CCC(S)C1	exchange of groups with methane	6.7	6.8
C#CC1CCC(S)C1 + chlorine (ClCl) = C#CC1CC(S)C(Cl)C1 + hydrogen chloride (Cl)	chlorination of a saturated carbon	-30.8	-30.1
CCC(=O)OO[N+](=O)[O-] + chlorine (ClCl) = O=C(CCCl)OO[N+](=O)[O-] + hydrogen chloride (Cl)	chlorination of a saturated carbon	-26.4	-25.4
CCC(=O)OO[N+](=O)[O-] + methane (C) = ethane (CC) + peroxyacetyl nitrate (CC(=O)OO[N+](=O)[O-])	exchange of groups with methane	2.9	1.8
CCC(=O)OO[N+](=O)[O-] + chlorine (ClCl) = CC(Cl)C(=O)OO[N+](=O)[O-] + hydrogen chloride (Cl)	chlorination of a saturated carbon	-24.6	-23.7
C=C(CF)C1CO1 + water (O) = C=C(CF)C(O)CO	opening of the epoxide with water	-21.2	-10.6
C=C(CF)C1CO1 + hydrogen bromide (Br) = FCC(CBr)C1CO1	addition of hydrogen bromide to the C=C bond	-15.9	-5.3
C=C(CF)C1CO1 + hydrogen chloride (Cl) = FCC(CCl)C1CO1	addition of hydrogen chloride to the C=C bond	-13.6	-3.1
C=C(CF)C1CO1 + 1,3-butadiene (C=CC=C) = FCC1(C2CO2)CC=CCC1	Diels-Alder reaction with 1,3-butadiene	-40.2	-24.6
CCCC(N)=O + water (O) = CCCC(=O)O + ammonia (N)	hydrolysis of the C(=O)-N bond	0.4	1.3
CCCC(N)=O + methane (C) = acetamide (CC(N)=O) + propane (CCC)	exchange of groups with methane	3.0	0.9
CCCC(N)=O + chlorine (ClCl) = CCC(Cl)C(N)=O + hydrogen chloride (Cl)	chlorination of a saturated carbon	-30.1	-28.6
CCCC(N)=O + chlorine (ClCl) = CC(Cl)CC(N)=O + hydrogen chloride (Cl)	chlorination of a saturated carbon	-31.4	-30.0
O=C(O)CN[SiH3] + methane (C) = CCN[SiH3] + formic acid (O=CO)	exchange of groups with methane	9.0	7.3
O=C(O)CN[SiH3] + methane (C) = acetic acid (CC(=O)O) + CN[SiH3]	exchange of groups with methane	3.7	1.4
O=C(O)CN[SiH3] + methanol (CO) = COC(=O)CN[SiH3] + water (O)	esterification with methanol	-5.1	-3.9
O=C(O)CN[SiH3] + methylamine (CN) = CNC(=O)CN[SiH3] + water (O)	condensation of the acid with methylamine	-7.7	-6.7
C#CCC(C=C)N=C=O + water (O) = C#CCC(CCO)N=C=O	addition of water to the C=C bond	-10.3	0.7
C#CCC(C=C)N=C=O + water (O) = C#CCC(N=C=O)C(C)O	addition of water to the C=C bond	-14.8	-3.5
C#CCC(C=C)N=C=O + hydrogen bromide (Br) = C#CCC(CCBr)N=C=O	addition of hydrogen bromide to the C=C bond	-18.2	-7.4
C#CCC(C=C)N=C=O + hydrogen ([H][H]) = C#CCC(CC)N=C=O	hydrogenation of the C=C bond	-31.8	-23.2
CC(=O)NCSCC=O + chlorine (ClCl) = CC(=O)NCSC(Cl)C=O + hydrogen chloride (Cl)	chlorination of a saturated carbon	-26.0	-25.3
CC(=O)NCSCC=O + water (O) = CC(=O)NCSCC(O)O	hydration of the carbonyl group	-7.2	5.3
CC(=O)NCSCC=O + hydroxylamine (NO) = CC(=O)NCSCC=NO + water (O)	oxime formation	-12.9	-11.0
CC(=O)NCSCC=O + chlorine (ClCl) = CC(=O)NC(Cl)SCC=O + hydrogen chloride (Cl)	chlorination of a saturated carbon	-27.5	-26.9
C1CC2OCOCC2N1 + chlorine (ClCl) = ClC12COCOC1CCN2 + hydrogen chloride (Cl)	chlorination of a saturated carbon	-34.7	-34.0
C1CC2OCOCC2N1 + chlorine (ClCl) = ClC1OCC2NCCC2O1 + hydrogen chloride (Cl)	chlorination of a saturated carbon	-29.2	-28.7